Relaxed molecules, calculated positions (Å). Atoms in the order of the SMILES, hydrogens last

atom x y z
C1 -1.098 -0.263 2.427
C2 -1.533 -0.700 1.029
C3 -1.905 -2.184 1.077
C4 -2.747 0.115 0.587
C5 -0.344 -0.529 0.062
C6 0.022 0.927 -0.259
C7 1.368 1.037 -0.918
C8 2.536 1.065 -0.161
C9 3.762 1.143 -0.806
N10 3.903 1.192 -2.133
C11 2.780 1.161 -2.853
C12 1.507 1.085 -2.301
N13 -0.700 -1.140 -1.247
O14 0.098 -1.961 -1.633
H15 -0.848 0.796 2.468
H16 -1.909 -0.436 3.134
H17 -0.231 -0.834 2.764
H18 -2.301 -2.526 0.122
H19 -2.667 -2.352 1.839
H20 -1.037 -2.796 1.323
H21 -3.048 -0.143 -0.427
H22 -3.585 -0.089 1.254
H23 -2.547 1.186 0.626
H24 0.527 -1.063 0.454
H25 -0.747 1.348 -0.906
H26 0.024 1.500 0.668
H27 2.495 1.032 0.920
H28 4.679 1.170 -0.230
H29 2.904 1.200 -3.929
H30 0.638 1.062 -2.946

SMILES: CC(C)(C)[C@H](Cc1ccncc1)N=O

atom x y z
C1 -0.645 1.742 0.593
C2 -0.217 0.315 0.259
C3 -1.466 -0.547 0.060
C4 0.609 -0.243 1.422
C5 0.610 0.345 -1.008
C6 1.169 -0.695 -1.625
O7 1.056 -1.981 -1.162
H8 -1.246 1.755 1.504
H9 -1.242 2.169 -0.214
H10 0.224 2.382 0.751
H11 -2.068 -0.550 0.971
H12 -1.197 -1.573 -0.181
H13 -2.079 -0.153 -0.752
H14 0.928 -1.262 1.219
H15 0.014 -0.241 2.337
H16 1.496 0.369 1.590
H17 0.776 1.305 -1.482
H18 1.745 -0.570 -2.533
H19 1.534 -2.565 -1.750

SMILES: CC(C)(C)/C=C\O

atom x y z
O1 2.709 -1.646 1.017
C2 1.827 -1.030 0.169
C3 0.528 -1.073 0.469
O4 -0.398 -0.488 -0.361
C5 -1.359 0.290 0.239
C6 -1.229 0.803 1.523
C7 -2.252 1.596 2.041
C8 -3.381 1.882 1.285
C9 -3.490 1.368 -0.005
C10 -2.485 0.569 -0.531
C11 2.381 -0.316 -1.022
C12 2.878 -1.273 -2.073
F13 3.881 -2.053 -1.549
F14 3.418 -0.594 -3.111
H15 3.458 -1.961 0.503
H16 0.154 -1.590 1.342
H17 -0.342 0.603 2.106
H18 -2.153 1.995 3.041
H19 -4.167 2.500 1.693
H20 -4.362 1.586 -0.603
H21 -2.553 0.157 -1.526
H22 1.606 0.302 -1.468
H23 3.219 0.318 -0.726
H24 2.113 -1.946 -2.457

SMILES: O/C(=C/Oc1ccccc1)CC(F)F

atom x y z
N1 3.675 -2.087 -0.965
C2 2.562 -2.392 -1.076
C3 1.189 -2.764 -1.209
C4 0.192 -1.984 -0.750
C5 0.379 -0.712 -0.088
C6 -0.650 0.018 0.361
C7 -0.490 1.325 1.059
C8 -1.404 2.387 0.504
O9 -2.307 2.202 -0.267
O10 -1.102 3.600 1.003
H11 0.986 -3.704 -1.698
H12 -0.826 -2.328 -0.887
H13 1.397 -0.356 0.037
H14 -1.664 -0.338 0.220
H15 0.538 1.684 1.016
H16 -0.739 1.231 2.120
H17 -1.737 4.219 0.620

SMILES: N#C/C=C\C=C\CC(=O)O